# Vibrations, calculated (gas phase, harmonic)

## CO[C@@](CCO)(c1nnco1)[C@@H]1CC[C@](C)(SC)S1, C12H20N2O3S2

Vibrational wavenumbers, cm⁻¹: 32, 43, 57, 69, 77, 80, 121, 138, 154, 162, 169, 188, 204, 224, 232, 244, 251, 273, 296, 309, 331, 336, 352, 376, 387, 431, 444, 486, 508, 539, 575, 594, 657, 660, 697, 714, 732, 789, 833, 860, 876, 920, 928, 931, 966, 968, 972, 977, 979, 1008, 1029, 1047, 1059, 1086, 1103, 1108, 1110, 1125, 1137, 1157, 1182, 1188, 1209, 1225, 1228, 1243, 1254, 1287, 1296, 1324, 1346, 1354, 1366, 1382, 1387, 1402, 1410, 1439, 1463, 1472, 1481, 1487, 1490, 1490, 1498, 1502, 1509, 1516, 1524, 1558, 1607, 3028, 3033, 3038, 3046, 3056, 3057, 3061, 3067, 3090, 3106, 3109, 3114, 3116, 3121, 3129, 3135, 3142, 3142, 3296, 3819
Zero-point energy: 843 kJ/mol
Entropy at 298.15 K (vibrations below 60 cm^-1 counted as 60): 614.0 J/(mol K)
Rotational constants (GHz): 0.477, 0.224, 0.202

## CO[C@@H](CCO)N(CO)[C@@H]1N[C@@]1(Br)B(O)O, C7H16BBrN2O5

Vibrational wavenumbers, cm⁻¹: 29, 44, 49, 58, 71, 86, 93, 104, 120, 144, 159, 176, 212, 245, 262, 265, 293, 312, 341, 364, 390, 417, 440, 482, 489, 532, 550, 577, 600, 624, 682, 713, 789, 823, 880, 927, 941, 945, 1011, 1024, 1029, 1048, 1054, 1054, 1077, 1084, 1120, 1127, 1183, 1185, 1196, 1213, 1222, 1241, 1249, 1281, 1300, 1324, 1330, 1340, 1383, 1388, 1395, 1436, 1444, 1452, 1462, 1468, 1481, 1497, 1505, 1521, 1530, 1535, 3001, 3008, 3020, 3058, 3065, 3068, 3077, 3111, 3131, 3138, 3140, 3509, 3780, 3810, 3858, 3862
Zero-point energy: 682 kJ/mol
Entropy at 298.15 K (vibrations below 60 cm^-1 counted as 60): 592.5 J/(mol K)
Rotational constants (GHz): 0.484, 0.299, 0.240

## CO[C@@H](CCO)N(CO)[C@@H]1N[C@]1(Br)B(O)O, C7H16BBrN2O5

Vibrational wavenumbers, cm⁻¹: 27, 48, 61, 74, 76, 78, 92, 119, 136, 139, 167, 199, 218, 227, 249, 268, 275, 281, 307, 355, 362, 384, 396, 421, 451, 524, 560, 582, 591, 619, 657, 712, 802, 823, 851, 893, 929, 968, 985, 1021, 1025, 1045, 1053, 1069, 1088, 1110, 1124, 1142, 1160, 1185, 1199, 1216, 1220, 1231, 1251, 1276, 1306, 1326, 1331, 1355, 1392, 1396, 1412, 1420, 1423, 1444, 1450, 1461, 1474, 1494, 1500, 1506, 1521, 1537, 2996, 3001, 3010, 3054, 3056, 3068, 3086, 3106, 3115, 3126, 3138, 3471, 3839, 3846, 3855, 3860
Zero-point energy: 680 kJ/mol
Entropy at 298.15 K (vibrations below 60 cm^-1 counted as 60): 593.4 J/(mol K)
Rotational constants (GHz): 0.439, 0.299, 0.275

## CO[C@@H](CCc1c[nH]nn1)c1cc[nH]c1, C10H14N4O

Vibrational wavenumbers, cm⁻¹: 25, 30, 44, 49, 90, 114, 144, 170, 238, 245, 270, 339, 344, 450, 472, 484, 525, 568, 640, 659, 684, 695, 712, 720, 745, 793, 798, 857, 865, 905, 921, 973, 984, 987, 1044, 1045, 1066, 1080, 1088, 1106, 1127, 1154, 1160, 1181, 1185, 1230, 1240, 1261, 1281, 1304, 1306, 1335, 1358, 1371, 1385, 1410, 1436, 1473, 1476, 1480, 1487, 1495, 1497, 1518, 1528, 1606, 1613, 2973, 2990, 3050, 3060, 3062, 3100, 3120, 3132, 3249, 3260, 3274, 3288, 3672, 3695
Zero-point energy: 633 kJ/mol
Entropy at 298.15 K (vibrations below 60 cm^-1 counted as 60): 500.4 J/(mol K)
Rotational constants (GHz): 1.230, 0.317, 0.305

## CO[C@@H](CCc1cccnc1[Si](C)(C)C)[C@@H]1CCC[C@@H](NN)C1, C18H33N3OSi

Vibrational wavenumbers, cm⁻¹: 16, 26, 34, 49, 65, 68, 78, 91, 107, 118, 141, 145, 158, 164, 173, 177, 190, 199, 221, 224, 241, 243, 248, 263, 275, 298, 312, 317, 337, 350, 362, 408, 430, 439, 452, 468, 519, 532, 554, 581, 617, 631, 671, 674, 681, 695, 705, 749, 772, 791, 794, 802, 811, 818, 839, 858, 862, 866, 871, 878, 909, 923, 928, 950, 961, 967, 996, 999, 1013, 1037, 1066, 1074, 1075, 1088, 1098, 1123, 1133, 1143, 1150, 1156, 1164, 1179, 1182, 1205, 1206, 1211, 1249, 1257, 1259, 1265, 1278, 1282, 1284, 1292, 1293, 1302, 1323, 1338, 1357, 1364, 1371, 1378, 1383, 1388, 1391, 1397, 1413, 1419, 1451, 1454, 1462, 1463, 1466, 1472, 1474, 1477, 1480, 1481, 1484, 1488, 1491, 1499, 1502, 1503, 1514, 1522, 1601, 1625, 1670, 2934, 2950, 2994, 2996, 3017, 3024, 3025, 3028, 3029, 3038, 3040, 3042, 3059, 3061, 3071, 3079, 3083, 3085, 3099, 3102, 3104, 3107, 3107, 3115, 3123, 3128, 3133, 3164, 3175, 3202, 3447, 3465, 3581
Zero-point energy: 1297 kJ/mol
Entropy at 298.15 K (vibrations below 60 cm^-1 counted as 60): 722.7 J/(mol K)
Rotational constants (GHz): 0.465, 0.119, 0.110